One bond to hydrogen stretched or pressed, computed positions (Å) and forces (eV/Å, ±0.009). Atoms in the order of the SMILES, hydrogens last

| molecule | bond | relaxed length (Å) | length (Å) | force on H, away from its neighbour (eV/Å) | energy above the relaxed shape (eV) |
| --- | --- | --- | --- | --- | --- |
| C#CCCO/C=C\[N+](=O)[O-] | C4–H15 | 1.086 | 0.999 | 3.787 | 0.152 |
| C=C(CO/C=C/CC(=O)O)NC(C)=O | C3–H17 | 1.095 | 1.206 | -2.525 | 0.155 |
| OC/C=C\c1cccc(CF)c1 | C2–H15 | 1.088 | 1.197 | -2.672 | 0.163 |
| C=C[C@@H](C=O)N/C=C\Cl | C4–H14 | 1.102 | 1.015 | 3.478 | 0.140 |
| C=C[C@@H](S)OC(=O)CF | S4–H14 | 1.337 | 1.739 | -3.907 | 1.113 |
| C=Cc1cccnc1OO | C1–H12 | 1.081 | 1.404 | -4.801 | 1.046 |

C#CCCO/C=C\[N+](=O)[O-]:

atom x y z Fx Fy Fz
C1 1.652 -2.239 -0.434 0.010 -0.018 0.022
C2 1.151 -1.430 -1.172 -0.008 -0.009 -0.029
C3 0.544 -0.424 -2.039 0.026 -0.038 0.046
C4 0.428 0.934 -1.362 1.332 -2.432 2.304
O5 -0.511 0.889 -0.290 0.006 -0.013 0.072
C6 -0.012 0.635 0.916 -0.041 0.002 0.024
C7 -0.719 0.457 2.041 0.030 -0.012 -0.020
N8 -2.150 0.466 2.129 -0.009 0.005 -0.007
O9 -2.811 0.638 1.114 0.003 0.000 0.015
O10 -2.619 0.294 3.252 -0.004 -0.001 -0.008
H11 2.084 -2.966 0.209 -0.003 0.011 -0.008
H12 -0.451 -0.750 -2.343 0.010 0.007 0.003
H13 1.144 -0.308 -2.943 0.003 -0.003 -0.004
H14 1.399 1.272 -0.995 0.023 -0.043 0.030
H15 0.068 1.607 -2.006 -1.380 2.546 -2.440
H16 1.068 0.586 0.996 0.006 -0.007 0.000
H17 -0.232 0.279 2.982 -0.002 0.005 0.001

C=C(CO/C=C/CC(=O)O)NC(C)=O:

atom x y z Fx Fy Fz
C1 0.091 3.205 -1.002 0.005 0.020 0.005
C2 -0.226 1.908 -0.959 0.058 -0.097 -0.051
C3 0.368 0.992 0.064 1.429 -1.388 -0.920
O4 -0.675 0.182 0.598 0.170 0.044 -0.077
C5 -0.295 -0.747 1.511 0.021 0.015 -0.002
C6 0.932 -0.965 1.985 -0.016 -0.023 0.024
C7 1.185 -2.038 2.993 -0.004 -0.009 -0.033
C8 2.248 -3.009 2.546 0.037 -0.001 -0.031
O9 2.963 -2.883 1.588 -0.034 -0.007 0.042
O10 2.330 -4.062 3.385 0.018 -0.005 -0.019
N11 -1.058 1.226 -1.857 -0.019 -0.025 0.027
C12 -1.673 1.735 -2.971 -0.011 0.001 -0.019
C13 -2.634 0.783 -3.643 0.012 0.012 0.023
O14 -1.481 2.860 -3.387 0.000 0.006 -0.002
H15 0.743 3.595 -0.235 0.011 0.000 -0.002
H16 -0.268 3.856 -1.779 -0.007 -0.008 0.016
H17 1.194 0.273 -0.440 -1.726 1.509 1.058
H18 0.840 1.575 0.856 0.071 -0.079 -0.042
H19 -1.147 -1.327 1.837 -0.016 -0.011 0.005
H20 1.783 -0.393 1.649 0.002 0.013 -0.005
H21 1.530 -1.626 3.944 0.006 0.014 0.017
H22 0.279 -2.601 3.219 -0.002 0.000 0.000
H23 3.044 -4.620 3.050 -0.020 0.014 0.011
H24 -1.344 0.311 -1.553 0.013 0.014 -0.013
H25 -2.471 -0.255 -3.362 0.000 -0.004 -0.007
H26 -3.648 1.067 -3.367 -0.002 -0.002 -0.004
H27 -2.534 0.893 -4.718 0.002 -0.001 -0.002

OC/C=C\c1cccc(CF)c1:

atom x y z Fx Fy Fz
O1 1.207 -2.862 0.021 0.068 0.141 0.011
C2 1.850 -1.896 -0.816 0.356 1.822 1.439
C3 1.030 -1.500 -2.006 -0.007 0.103 0.087
C4 0.128 -0.507 -2.046 -0.012 -0.024 -0.017
C5 -0.278 0.380 -0.947 0.000 0.008 -0.014
C6 -0.630 1.702 -1.247 -0.009 0.007 0.014
C7 -1.007 2.577 -0.240 -0.007 0.004 -0.013
C8 -1.061 2.147 1.084 0.013 -0.016 -0.025
C9 -0.739 0.831 1.390 -0.002 0.001 -0.010
C10 -0.826 0.309 2.796 0.011 -0.005 0.011
F11 -1.094 1.329 3.692 0.003 0.002 0.007
C12 -0.351 -0.046 0.380 -0.002 -0.020 0.006
H13 0.929 -3.595 -0.531 -0.004 0.002 -0.028
H14 2.817 -2.281 -1.148 0.003 0.071 0.072
H15 2.050 -0.949 -0.111 -0.425 -2.112 -1.581
H16 1.203 -2.054 -2.922 0.024 -0.005 0.010
H17 -0.344 -0.301 -3.000 0.007 -0.003 0.016
H18 -0.596 2.041 -2.275 0.004 -0.003 0.004
H19 -1.267 3.598 -0.484 0.005 -0.002 0.003
H20 -1.358 2.823 1.870 -0.009 0.017 0.018
H21 0.113 -0.157 3.095 -0.012 0.005 -0.001
H22 -1.627 -0.424 2.887 0.002 -0.006 -0.001
H23 -0.129 -1.079 0.621 -0.008 0.012 -0.005

C=C[C@@H](C=O)N/C=C\Cl:

atom x y z Fx Fy Fz
C1 2.250 0.470 1.260 -0.038 0.004 -0.011
C2 1.174 0.911 0.610 0.035 0.001 0.023
C3 -0.174 0.251 0.691 -0.059 -0.025 -0.078
C4 -1.122 1.117 1.498 -0.926 -0.984 -2.900
O5 -2.216 1.441 1.116 -0.235 0.040 -0.138
N6 -0.743 0.019 -0.609 0.050 -0.033 0.004
C7 -0.234 -0.993 -1.389 0.019 0.012 -0.001
C8 -0.878 -1.622 -2.376 -0.028 -0.008 -0.017
Cl9 -2.523 -1.244 -2.753 0.015 -0.004 0.006
H10 2.208 -0.420 1.874 0.000 -0.009 0.000
H11 3.197 0.984 1.193 0.018 0.011 -0.002
H12 1.225 1.792 -0.019 -0.007 -0.001 -0.005
H13 -0.064 -0.673 1.281 0.000 -0.003 -0.002
H14 -0.767 1.399 2.406 1.191 0.983 3.116
H15 -1.740 0.173 -0.660 -0.024 0.010 0.004
H16 0.799 -1.259 -1.200 -0.014 0.005 0.002
H17 -0.422 -2.372 -2.996 0.001 0.002 -0.002

C=C[C@@H](S)OC(=O)CF:

atom x y z Fx Fy Fz
C1 1.623 -1.940 0.561 0.011 -0.048 -0.051
C2 1.469 -0.840 1.293 0.041 0.103 0.015
C3 0.583 0.305 0.929 -0.112 0.077 0.031
S4 1.605 1.783 0.692 -2.786 2.447 0.363
O5 -0.144 -0.044 -0.256 -0.040 0.009 -0.010
C6 -1.214 0.706 -0.510 0.033 -0.082 -0.061
O7 -1.603 1.622 0.167 -0.104 0.040 0.038
C8 -1.930 0.304 -1.779 0.018 0.024 0.027
F9 -1.391 -0.810 -2.366 0.001 -0.012 -0.005
H10 2.283 -2.727 0.894 -0.011 0.016 -0.001
H11 1.095 -2.076 -0.371 0.005 0.004 0.007
H12 2.006 -0.708 2.222 0.006 -0.002 0.020
H13 -0.133 0.522 1.720 0.012 -0.012 -0.018
H14 0.291 2.912 0.847 2.925 -2.567 -0.350
H15 -1.874 1.139 -2.475 0.000 0.002 -0.001
H16 -2.973 0.113 -1.531 0.000 0.001 -0.003

C=Cc1cccnc1OO:

atom x y z Fx Fy Fz
C1 -0.966 0.295 -2.626 -2.900 0.096 -2.962
C2 -1.380 0.042 -1.378 -0.322 0.001 -0.309
C3 -0.586 -0.051 -0.155 0.102 0.010 0.014
C4 -1.215 -0.337 1.048 -0.076 -0.010 -0.018
C5 -0.499 -0.437 2.241 -0.012 -0.003 0.019
C6 0.863 -0.242 2.197 0.040 -0.006 0.026
N7 1.511 0.036 1.054 0.007 0.003 0.004
C8 0.815 0.124 -0.057 -0.025 -0.004 -0.002
O9 1.492 0.402 -1.194 -0.006 0.001 -0.010
O10 2.905 0.552 -0.947 -0.007 0.000 -0.013
H11 0.066 0.471 -2.875 -0.086 0.032 -0.278
H12 -1.909 0.337 -3.665 3.232 -0.142 3.547
H13 -2.439 -0.123 -1.216 0.024 0.000 0.020
H14 -2.288 -0.485 1.046 0.039 0.008 -0.001
H15 -0.992 -0.662 3.175 0.004 0.008 -0.022
H16 1.477 -0.304 3.085 -0.015 0.001 -0.017
H17 2.928 0.394 0.024 0.002 0.002 0.003